Calculated conformers (gas phase, atoms numbered as in the SMILES, hydrogens last, ±0.4 kJ/mol):

**O=C(CCF)OCCF**

{"conformer": "1", "shape": "O1-C2-C3-C4 -35°; C2-C3-C4-F5 -69°; O1-C2-O6-C7 0°; C2-O6-C7-C8 -81°; O6-C7-C8-F9 -66°", "delta_e_kj_per_mol": 0.00}
{"conformer": "2", "shape": "O1-C2-C3-C4 -41°; C2-C3-C4-F5 -68°; O1-C2-O6-C7 -1°; C2-O6-C7-C8 180°; O6-C7-C8-F9 69°", "delta_e_kj_per_mol": 0.64}
{"conformer": "3", "shape": "O1-C2-C3-C4 1°; C2-C3-C4-F5 180°; O1-C2-O6-C7 0°; C2-O6-C7-C8 -81°; O6-C7-C8-F9 -66°", "delta_e_kj_per_mol": 0.82}
{"conformer": "4", "shape": "O1-C2-C3-C4 2°; C2-C3-C4-F5 -179°; O1-C2-O6-C7 0°; C2-O6-C7-C8 -177°; O6-C7-C8-F9 70°", "delta_e_kj_per_mol": 1.59}
{"conformer": "5", "shape": "O1-C2-C3-C4 -135°; C2-C3-C4-F5 60°; O1-C2-O6-C7 1°; C2-O6-C7-C8 -81°; O6-C7-C8-F9 -66°", "delta_e_kj_per_mol": 1.93}

**CN(C)CSC[C@H]1CO1**

{"conformer": "1", "shape": "C1-N2-C4-S5 -160°; N2-C4-S5-C6 62°; C4-S5-C6-C7 73°; S5-C6-C7-C8 -149°", "delta_e_kj_per_mol": 0.00}
{"conformer": "2", "shape": "C1-N2-C4-S5 63°; N2-C4-S5-C6 92°; C4-S5-C6-C7 61°; S5-C6-C7-C8 -156°", "delta_e_kj_per_mol": 0.50}
{"conformer": "3", "shape": "C1-N2-C4-S5 -73°; N2-C4-S5-C6 -63°; C4-S5-C6-C7 -83°; S5-C6-C7-C8 -26°", "delta_e_kj_per_mol": 1.82}
{"conformer": "4", "shape": "C1-N2-C4-S5 65°; N2-C4-S5-C6 89°; C4-S5-C6-C7 145°; S5-C6-C7-C8 91°", "delta_e_kj_per_mol": 5.45}
{"conformer": "5", "shape": "C1-N2-C4-S5 -171°; N2-C4-S5-C6 68°; C4-S5-C6-C7 -86°; S5-C6-C7-C8 102°", "delta_e_kj_per_mol": 5.95}

**C=C(C)[C@H](C#N)CCF**

{"conformer": "1", "shape": "C1-C2-C4-C5 -123°; C2-C4-C7-C8 -172°; C4-C7-C8-F9 62°", "delta_e_kj_per_mol": 0.00}
{"conformer": "2", "shape": "C1-C2-C4-C5 -124°; C2-C4-C7-C8 -61°; C4-C7-C8-F9 -60°", "delta_e_kj_per_mol": 0.38}
{"conformer": "3", "shape": "C1-C2-C4-C5 119°; C2-C4-C7-C8 -175°; C4-C7-C8-F9 61°", "delta_e_kj_per_mol": 1.78}
{"conformer": "4", "shape": "C1-C2-C4-C5 -122°; C2-C4-C7-C8 -173°; C4-C7-C8-F9 179°", "delta_e_kj_per_mol": 5.77}
{"conformer": "5", "shape": "C1-C2-C4-C5 -120°; C2-C4-C7-C8 -59°; C4-C7-C8-F9 -177°", "delta_e_kj_per_mol": 6.10}

**O=[N+]([O-])BCc1ccccc1**

{"conformer": "1", "shape": "O1-N2-B4-C5 -97°; N2-B4-C5-C6 -100°; B4-C5-C6-C7 -95°", "delta_e_kj_per_mol": 0.00}
{"conformer": "2", "shape": "O1-N2-B4-C5 97°; N2-B4-C5-C6 98°; B4-C5-C6-C7 90°", "delta_e_kj_per_mol": 0.00}
{"conformer": "3", "shape": "O1-N2-B4-C5 -89°; N2-B4-C5-C6 -168°; B4-C5-C6-C7 105°", "delta_e_kj_per_mol": 3.85}